Computed effects of one substituent (isolated molecules, 298.15 K, ±0.5 kcal/mol):

**Bond dissociation enthalpy**

| substituent | molecule | product | bond dissociation enthalpy (kcal/mol) |
| --- | --- | --- | --- |
| vinyl | C=CCOCC(C)C | [CH2]C=C + CC(C)C[O] | 70.4 |
| ethynyl | C#CCOCC(C)C | C#C[CH2] + CC(C)C[O] | 72.0 |
| 4-nitrophenyl | CC(C)COCc1ccc([N+](=O)[O-])cc1 | CC(C)C[O] + [CH2]c1ccc([N+](=O)[O-])cc1 | 72.5 |
| phenyl | CC(C)COCc1ccccc1 | CC(C)C[O] + [CH2]c1ccccc1 | 73.1 |
| cyano | CC(C)COCC#N | CC(C)C[O] + [CH2]C#N | 75.4 |
| formyl | CC(C)COCC=O | CC(C)C[O] + [CH2]C=O | 76.7 |
| acetyl | CC(=O)COCC(C)C | [CH2]C(C)=O + CC(C)C[O] | 78.6 |
| carboxy | CC(C)COCC(=O)O | CC(C)C[O] + [CH2]C(=O)O | 79.2 |
| methoxycarbonyl | COC(=O)COCC(C)C | [CH2]C(=O)OC + CC(C)C[O] | 79.4 |
| methylthio | CSCOCC(C)C | [CH2]SC + CC(C)C[O] | 79.4 |
| mercapto | CC(C)COCS | CC(C)C[O] + [CH2]S | 80.2 |
| dimethylamino | CC(C)COCN(C)C | CC(C)C[O] + [CH2]N(C)C | 81.3 |
| acetamido | CC(=O)NCOCC(C)C | [CH2]NC(C)=O + CC(C)C[O] | 82.3 |
| cyclopropyl | CC(C)COCC1CC1 | CC(C)C[O] + [CH2]C1CC1 | 82.9 |
| carbamoyl | CC(C)COCC(N)=O | CC(C)C[O] + [CH2]C(N)=O | 83.1 |
| H | COCC(C)C | [CH3] + CC(C)C[O] | 83.4 |
| amino | CC(C)COCN | CC(C)C[O] + [CH2]N | 83.6 |
| trifluoromethyl | CC(C)COCC(F)(F)F | CC(C)C[O] + [CH2]C(F)(F)F | 85.3 |
| methyl | CCOCC(C)C | [CH2]C + CC(C)C[O] | 85.7 |
| difluoromethyl | CC(C)COCC(F)F | CC(C)C[O] + [CH2]C(F)F | 85.8 |
| ethyl | CCCOCC(C)C | [CH2]CC + CC(C)C[O] | 86.0 |
| isopropyl | CC(C)COCC(C)C | [CH2]C(C)C + CC(C)C[O] | 86.4 |
| chloro | CC(C)COCCl | CC(C)C[O] + [CH2]Cl | 86.4 |
| propargyl | C#CCCOCC(C)C | C#CC[CH2] + CC(C)C[O] | 86.7 |
| benzyl | CC(C)COCCc1ccccc1 | CC(C)C[O] + [CH2]Cc1ccccc1 | 86.7 |
| aminomethyl | CC(C)COCCN | CC(C)C[O] + [CH2]CN | 87.0 |
| nitro | CC(C)COC[N+](=O)[O-] | CC(C)C[O] + [CH2][N+](=O)[O-] | 87.0 |
| tert-butyl | CC(C)COCC(C)(C)C | CC(C)C[O] + [CH2]C(C)(C)C | 87.1 |
| methylsulfonyl | CC(C)COCS(C)(=O)=O | CC(C)C[O] + [CH2]S(C)(=O)=O | 87.2 |
| bromo | CC(C)COCBr | CC(C)C[O] + [CH2]Br | 87.3 |
| hydroxymethyl | CC(C)COCCO | CC(C)C[O] + [CH2]CO | 87.4 |
| 2-hydroxyethyl | CC(C)COCCCO | CC(C)C[O] + [CH2]CCO | 88.0 |
| acetoxy | CC(=O)OCOCC(C)C | [CH2]OC(C)=O + CC(C)C[O] | 88.5 |
| methoxy | COCOCC(C)C | [CH2]OC + CC(C)C[O] | 88.7 |
| hydroxy | CC(C)COCO | CC(C)C[O] + [CH2]O | 89.1 |
| fluoro | CC(C)COCF | CC(C)C[O] + [CH2]F | 94.0 |

| substituent | molecule | product | bond dissociation enthalpy (kcal/mol) |
| --- | --- | --- | --- |
| dimethylamino | CCc1ccc(N(C)C)cc1 | CCc1[c]cc(N(C)C)cc1 + [H] | 112.0 |
| tert-butyl | CCc1ccc(C(C)(C)C)cc1 | CCc1[c]cc(C(C)(C)C)cc1 + [H] | 112.1 |
| isopropyl | CCc1ccc(C(C)C)cc1 | CCc1[c]cc(C(C)C)cc1 + [H] | 112.2 |
| methoxy | CCc1ccc(OC)cc1 | CCc1[c]cc(OC)cc1 + [H] | 112.3 |
| amino | CCc1ccc(N)cc1 | CCc1[c]cc(N)cc1 + [H] | 112.3 |
| cyclopropyl | CCc1ccc(C2CC2)cc1 | CCc1[c]cc(C2CC2)cc1 + [H] | 112.3 |
| ethyl | CCc1ccc(CC)cc1 | CCc1[c]cc(CC)cc1 + [H] | 112.3 |
| methyl | CCc1ccc(C)cc1 | CCc1[c]cc(C)cc1 + [H] | 112.3 |
| methylthio | CCc1ccc(SC)cc1 | CCc1[c]cc(SC)cc1 + [H] | 112.3 |
| aminomethyl | CCc1ccc(CN)cc1 | CCc1[c]cc(CN)cc1 + [H] | 112.3 |
| hydroxymethyl | CCc1ccc(CO)cc1 | CCc1[c]cc(CO)cc1 + [H] | 112.4 |
| benzyl | CCc1ccc(Cc2ccccc2)cc1 | CCc1[c]cc(Cc2ccccc2)cc1 + [H] | 112.4 |
| acetamido | CCc1ccc(NC(C)=O)cc1 | CCc1[c]cc(NC(C)=O)cc1 + [H] | 112.4 |
| phenyl | CCc1ccc(-c2ccccc2)cc1 | CCc1[c]cc(-c2ccccc2)cc1 + [H] | 112.5 |
| mercapto | CCc1ccc(S)cc1 | CCc1[c]cc(S)cc1 + [H] | 112.5 |
| H | CCc1ccccc1 | CCc1[c]cccc1 + [H] | 112.5 |
| hydroxy | CCc1ccc(O)cc1 | CCc1[c]cc(O)cc1 + [H] | 112.5 |
| acetyl | CCc1ccc(C(C)=O)cc1 | CCc1[c]cc(C(C)=O)cc1 + [H] | 112.6 |
| vinyl | C=Cc1ccc(CC)cc1 | C=Cc1c[c]c(CC)cc1 + [H] | 112.6 |
| bromo | CCc1ccc(Br)cc1 | CCc1[c]cc(Br)cc1 + [H] | 112.6 |
| chloromethyl | CCc1ccc(CCl)cc1 | CCc1[c]cc(CCl)cc1 + [H] | 112.7 |
| carbamoyl | CCc1ccc(C(N)=O)cc1 | CCc1[c]cc(C(N)=O)cc1 + [H] | 112.7 |
| chloro | CCc1ccc(Cl)cc1 | CCc1[c]cc(Cl)cc1 + [H] | 112.7 |
| ethynyl | C#Cc1ccc(CC)cc1 | C#Cc1c[c]c(CC)cc1 + [H] | 112.7 |
| acetoxy | CCc1ccc(OC(C)=O)cc1 | CCc1[c]cc(OC(C)=O)cc1 + [H] | 112.8 |
| fluoro | CCc1ccc(F)cc1 | CCc1[c]cc(F)cc1 + [H] | 112.8 |
| methoxycarbonyl | CCc1ccc(C(=O)OC)cc1 | CCc1[c]cc(C(=O)OC)cc1 + [H] | 112.8 |
| formyl | CCc1ccc(C=O)cc1 | CCc1[c]cc(C=O)cc1 + [H] | 112.9 |
| carboxy | CCc1ccc(C(=O)O)cc1 | CCc1[c]cc(C(=O)O)cc1 + [H] | 112.9 |
| methylsulfonyl | CCc1ccc(S(C)(=O)=O)cc1 | CCc1[c]cc(S(C)(=O)=O)cc1 + [H] | 113.0 |
| trifluoromethyl | CCc1ccc(C(F)(F)F)cc1 | CCc1[c]cc(C(F)(F)F)cc1 + [H] | 113.1 |
| cyano | CCc1ccc(C#N)cc1 | CCc1[c]cc(C#N)cc1 + [H] | 113.2 |
| nitro | CCc1ccc([N+](=O)[O-])cc1 | CCc1[c]cc([N+](=O)[O-])cc1 + [H] | 113.3 |

**Proton affinity**

| substituent | molecule | product | proton affinity (kcal/mol) |
| --- | --- | --- | --- |
| methylsulfonyl | CC(C)(C)c1cc(S(C)(=O)=O)[nH]n1 | CC(C)(C)c1cc(S(C)(=O)=O)[nH][nH+]1 | 213.5 |
| formyl | CC(C)(C)c1cc(C=O)[nH]n1 | CC(C)(C)c1cc(C=O)[nH][nH+]1 | 213.8 |
| acetyl | CC(=O)c1cc(C(C)(C)C)n[nH]1 | CC(=O)c1cc(C(C)(C)C)[nH+][nH]1 | 218.0 |
| ethynyl | C#Cc1cc(C(C)(C)C)n[nH]1 | C#Cc1cc(C(C)(C)C)[nH+][nH]1 | 219.9 |
| mercapto | CC(C)(C)c1cc(S)[nH]n1 | CC(C)(C)c1cc(S)[nH][nH+]1 | 220.6 |
| H | CC(C)(C)c1cc[nH]n1 | CC(C)(C)c1cc[nH][nH+]1 | 221.6 |
| vinyl | C=Cc1cc(C(C)(C)C)n[nH]1 | C=Cc1cc(C(C)(C)C)[nH+][nH]1 | 224.6 |
| acetoxy | CC(=O)Oc1cc(C(C)(C)C)n[nH]1 | CC(=O)Oc1cc(C(C)(C)C)[nH+][nH]1 | 226.6 |
| methoxy | COc1cc(C(C)(C)C)n[nH]1 | COc1cc(C(C)(C)C)[nH+][nH]1 | 227.3 |
| cyclopropyl | CC(C)(C)c1cc(C2CC2)[nH]n1 | CC(C)(C)c1cc(C2CC2)[nH][nH+]1 | 228.0 |
| cyclobutyl | CC(C)(C)c1cc(C2CCC2)[nH]n1 | CC(C)(C)c1cc(C2CCC2)[nH][nH+]1 | 228.0 |
| benzyl | CC(C)(C)c1cc(Cc2ccccc2)[nH]n1 | CC(C)(C)c1cc(Cc2ccccc2)[nH][nH+]1 | 229.8 |
| amino | CC(C)(C)c1cc(N)[nH]n1 | CC(C)(C)c1cc(N)[nH][nH+]1 | 230.0 |
| 2-oxopropyl | CC(=O)Cc1cc(C(C)(C)C)n[nH]1 | CC(=O)Cc1cc(C(C)(C)C)[nH+][nH]1 | 230.6 |
| dimethylamino | CN(C)c1cc(C(C)(C)C)n[nH]1 | CN(C)c1cc(C(C)(C)C)[nH+][nH]1 | 234.3 |